Calculated positions (Å), molecules relaxed and distorted. Atoms in the order of the SMILES, hydrogens last

**CS(=O)(=O)[C@H]1C(=O)OC[C@@H]1Cc1ccccc1**

5.319 eV higher:
C1: at (0.159, 0.408, -3.309)
S2: at (1.012, 0.905, -2.070)
O3: at (2.309, 0.926, -2.407)
O4: at (0.413, 2.267, -1.569)
C5: at (0.580, -0.489, -0.963)
C6: at (1.341, -1.697, -1.470)
O7: at (0.784, -2.439, -2.249)
O8: at (2.342, -1.964, -0.701)
C9: at (2.835, -0.990, 0.036)
C10: at (1.446, -0.174, 0.252)
C11: at (0.683, -0.718, 1.472)
C12: at (-0.645, -0.089, 1.756)
C13: at (-0.809, 1.234, 2.070)
C14: at (-1.935, 1.816, 2.206)
C15: at (-3.187, 1.036, 1.905)
C16: at (-3.007, -0.291, 1.647)
C17: at (-1.807, -0.835, 1.632)
H18: at (-1.046, 0.416, -3.210)
H19: at (0.305, 1.145, -4.269)
H20: at (0.455, -0.596, -3.859)
H21: at (-0.481, -0.512, -0.753)
H22: at (3.166, -1.356, 1.037)
H23: at (3.614, -0.212, -0.451)
H24: at (1.687, 0.927, 0.444)
H25: at (0.710, -1.752, 1.393)
H26: at (1.299, -0.498, 2.391)
H27: at (0.003, 1.938, 2.146)
H28: at (-2.189, 2.965, 2.306)
H29: at (-4.133, 1.552, 2.106)
H30: at (-3.969, -0.796, 1.590)
H31: at (-1.744, -2.014, 1.264)

Relaxed:
C1: at (0.050, 0.414, -3.538)
S2: at (0.974, 0.903, -2.121)
O3: at (2.371, 0.896, -2.449)
O4: at (0.379, 2.082, -1.567)
C5: at (0.701, -0.427, -0.952)
C6: at (1.313, -1.724, -1.461)
O7: at (0.875, -2.436, -2.318)
O8: at (2.443, -1.984, -0.786)
C9: at (2.769, -0.898, 0.104)
C10: at (1.459, -0.145, 0.344)
C11: at (0.699, -0.698, 1.556)
C12: at (-0.664, -0.086, 1.721)
C13: at (-0.798, 1.272, 2.017)
C14: at (-2.055, 1.850, 2.136)
C15: at (-3.200, 1.078, 1.958)
C16: at (-3.078, -0.274, 1.662)
C17: at (-1.816, -0.849, 1.543)
H18: at (-1.004, 0.389, -3.276)
H19: at (0.241, 1.181, -4.286)
H20: at (0.400, -0.558, -3.873)
H21: at (-0.376, -0.523, -0.825)
H22: at (3.174, -1.340, 1.011)
H23: at (3.515, -0.277, -0.383)
H24: at (1.637, 0.922, 0.476)
H25: at (0.605, -1.783, 1.454)
H26: at (1.305, -0.513, 2.446)
H27: at (0.085, 1.882, 2.152)
H28: at (-2.142, 2.903, 2.364)
H29: at (-4.178, 1.528, 2.051)
H30: at (-3.961, -0.881, 1.524)
H31: at (-1.726, -1.904, 1.315)

**CC(=O)ONCc1ccc([N+](=O)[O-])cc1**

3.497 eV higher:
C1: at (1.914, -1.629, 1.931)
C2: at (2.131, -0.635, 0.892)
O3: at (2.295, 0.501, 1.242)
O4: at (2.225, -1.254, -0.297)
N5: at (2.445, -0.087, -1.318)
C6: at (1.134, 0.120, -2.044)
C7: at (-0.099, 0.205, -1.289)
C8: at (-0.909, -0.821, -0.972)
C9: at (-1.993, -0.540, -0.095)
C10: at (-2.270, 0.667, 0.334)
N11: at (-3.470, 1.017, 1.316)
O12: at (-4.119, 0.084, 1.472)
O13: at (-3.537, 2.070, 1.697)
C14: at (-1.405, 1.771, -0.023)
C15: at (-0.281, 1.553, -0.683)
H16: at (2.047, -1.222, 2.891)
H17: at (2.746, -2.522, 1.729)
H18: at (1.049, -2.118, 1.625)
H19: at (2.639, 0.756, -0.734)
H20: at (1.185, -0.907, -2.596)
H21: at (1.305, 0.852, -2.807)
H22: at (-0.565, -1.762, -1.257)
H23: at (-2.694, -1.254, 0.373)
H24: at (-1.572, 2.903, 0.355)
H25: at (0.165, 2.396, -0.987)

Relaxed:
C1: at (1.925, -1.755, 1.853)
C2: at (2.142, -0.628, 0.894)
O3: at (2.227, 0.541, 1.171)
O4: at (2.240, -1.097, -0.372)
N5: at (2.421, -0.064, -1.362)
C6: at (1.165, 0.012, -2.114)
C7: at (-0.056, 0.279, -1.272)
C8: at (-0.902, -0.764, -0.903)
C9: at (-1.997, -0.538, -0.080)
C10: at (-2.227, 0.753, 0.366)
N11: at (-3.380, 1.004, 1.240)
O12: at (-4.086, 0.050, 1.535)
O13: at (-3.563, 2.150, 1.621)
C14: at (-1.408, 1.816, 0.019)
C15: at (-0.320, 1.567, -0.804)
H16: at (1.998, -1.378, 2.867)
H17: at (2.657, -2.540, 1.683)
H18: at (0.934, -2.176, 1.688)
H19: at (2.513, 0.781, -0.795)
H20: at (1.052, -0.921, -2.664)
H21: at (1.318, 0.814, -2.838)
H22: at (-0.700, -1.765, -1.262)
H23: at (-2.665, -1.332, 0.214)
H24: at (-1.626, 2.804, 0.393)
H25: at (0.336, 2.384, -1.078)